**Conformers, computed (isolated molecules, atoms numbered as in the SMILES, hydrogens last, ±0.1 kcal/mol)**

**C=C[C@@H](N)N/C=C\c1ccc([N+](=O)[O-])cc1**

conformer: shape | energy above the lowest (kcal/mol)
1: C1-C2-C3-N4 9°; C2-C3-N4-H21 179°; C2-C3-N5-C6 168°; C3-N5-C6-C7 153°; C6-C7-C8-C9 32° | 0.00
2: C1-C2-C3-N4 -141°; C2-C3-N4-H21 60°; C2-C3-N5-C6 166°; C3-N5-C6-C7 153°; C6-C7-C8-C9 -150° | 0.06
3: C1-C2-C3-N4 117°; C2-C3-N4-H21 -66°; C2-C3-N5-C6 59°; C3-N5-C6-C7 156°; C6-C7-C8-C9 28° | 0.12
4: C1-C2-C3-N4 11°; C2-C3-N4-H21 67°; C2-C3-N5-C6 -61°; C3-N5-C6-C7 -155°; C6-C7-C8-C9 151° | 0.50
5: C1-C2-C3-N4 -1°; C2-C3-N4-H21 -64°; C2-C3-N5-C6 173°; C3-N5-C6-C7 159°; C6-C7-C8-C9 31° | 1.04

**C=C[C@@H](N/C=C/B(O)O)c1ccc([N+](=O)[O-])cc1**

1: C1-C2-C3-N4 117°; C2-C3-N4-C5 -164°; C3-N4-C5-C6 -14°; C5-C6-B7-O8 -2°; C6-B7-O8-H26 180° | 0.00
2: C1-C2-C3-N4 118°; C2-C3-N4-C5 -174°; C3-N4-C5-C6 155°; C5-C6-B7-O8 -180°; C6-B7-O8-H26 -180° | 4.45
3: C1-C2-C3-N4 130°; C2-C3-N4-C5 -80°; C3-N4-C5-C6 13°; C5-C6-B7-O8 -1°; C6-B7-O8-H26 179° | 4.63
4: C1-C2-C3-N4 124°; C2-C3-N4-C5 -61°; C3-N4-C5-C6 -153°; C5-C6-B7-O8 0°; C6-B7-O8-H26 -180° | 4.83
5: C1-C2-C3-N4 115°; C2-C3-N4-C5 -70°; C3-N4-C5-C6 153°; C5-C6-B7-O8 -1°; C6-B7-O8-H26 179° | 5.11